# Bond dissociation enthalpy by substituent (computed, isolated molecules, 298.15 K, ±2 kJ/mol)

substituent,molecule,product,bond dissociation enthalpy (kJ/mol)
chloromethyl,FC(F)(F)OCCC(Cl)CCl,FC(F)(F)O[CH]CC(Cl)CCl + [H],417.9
cyclobutyl,FC(F)(F)OCCC(Cl)C1CCC1,FC(F)(F)O[CH]CC(Cl)C1CCC1 + [H],414.9
dihydroxyboryl,OB(O)C(Cl)CCOC(F)(F)F,OB(O)C(Cl)C[CH]OC(F)(F)F + [H],418.4
nitro,O=[N+]([O-])C(Cl)CCOC(F)(F)F,O=[N+]([O-])C(Cl)C[CH]OC(F)(F)F + [H],414.7
methylthio,CSC(Cl)CCOC(F)(F)F,CSC(Cl)C[CH]OC(F)(F)F + [H],416.3
H,FC(F)(F)OCCCCl,FC(F)(F)O[CH]CCCl + [H],416.7
dimethylamino,CN(C)C(Cl)CCOC(F)(F)F,CN(C)C(Cl)C[CH]OC(F)(F)F + [H],416.5

substituent,molecule,product,bond dissociation enthalpy (kJ/mol)
trifluoromethoxy,NC(=O)c1cccc(COC(F)(F)F)c1,NC(=O)c1cc[c]c(COC(F)(F)F)c1 + [H],473.4
fluoromethyl,NC(=O)c1cccc(CCF)c1,NC(=O)c1cc[c]c(CCF)c1 + [H],471.3
aminomethyl,NCCc1cccc(C(N)=O)c1,NCCc1[c]ccc(C(N)=O)c1 + [H],471.4
acetyl,CC(=O)Cc1cccc(C(N)=O)c1,CC(=O)Cc1[c]ccc(C(N)=O)c1 + [H],472.2
H,Cc1cccc(C(N)=O)c1,Cc1[c]ccc(C(N)=O)c1 + [H],471.7
hydroxymethyl,NC(=O)c1cccc(CCO)c1,NC(=O)c1cc[c]c(CCO)c1 + [H],472.0
methoxymethyl,COCCc1cccc(C(N)=O)c1,COCCc1[c]ccc(C(N)=O)c1 + [H],471.1
trifluoromethyl,NC(=O)c1cccc(CC(F)(F)F)c1,NC(=O)c1cc[c]c(CC(F)(F)F)c1 + [H],474.1

substituent,molecule,product,bond dissociation enthalpy (kJ/mol)
methylthio,C#CCC#CCSC,C#C[CH]C#CCSC + [H],335.5
hydroxymethyl,C#CCC#CCCO,C#C[CH]C#CCCO + [H],337.9
methoxy,C#CCC#CCOC,C#C[CH]C#CCOC + [H],337.0
H,C#CCC#CC,C#C[CH]C#CC + [H],335.8
acetyl,C#CCC#CCC(C)=O,C#C[CH]C#CCC(C)=O + [H],337.1
methoxycarbonyl,C#CCC#CCC(=O)OC,C#C[CH]C#CCC(=O)OC + [H],337.6
isopropyl,C#CCC#CCC(C)C,C#C[CH]C#CCC(C)C + [H],335.4
methyl,C#CCC#CCC,C#C[CH]C#CCC + [H],335.4